Computed geometry and vibrations (gas phase, Å, at the energy minimum)

CC(=O)Oc1cccc([N+](=O)[O-])c1, C8H7NO4

Vibrational wavenumbers, cm⁻¹: 32, 47, 64, 90, 119, 170, 220, 272, 315, 381, 419, 440, 524, 533, 554, 598, 658, 684, 718, 754, 810, 826, 880, 926, 939, 970, 1002, 1020, 1032, 1071, 1103, 1105, 1181, 1243, 1248, 1302, 1344, 1386, 1411, 1479, 1480, 1487, 1518, 1594, 1644, 1664, 1828, 3068, 3144, 3186, 3207, 3228, 3242, 3242
Zero-point energy: 3.930 eV
Entropy at 298.15 K (vibrations below 60 cm^-1 counted as 60): 451.8 J/(mol K)
Rotational constants (GHz): 1.857, 0.432, 0.368

20
CC(=O)Oc1cccc([N+](=O)[O-])c1 C8H7NO4
O 0.87 -1.24 -2.25
C 1.74 1.37 0.76
C 0.09 0.34 2.13
C 1.05 0.96 -0.37
C -0.62 -0.10 1.02
N -0.43 0.00 3.46
H 1.78 1.37 2.93
O -0.88 -0.15 -1.32
C -1.26 -1.23 -3.37
H -1.53 -0.66 1.13
O -1.47 -0.64 3.52
O 0.21 0.39 4.43
H 2.65 1.94 0.66
H -2.06 -1.84 -2.95
C -0.27 -0.90 -2.29
H 1.42 1.20 -1.36
H -1.71 -0.32 -3.75
C -0.12 0.23 -0.23
H -0.75 -1.77 -4.16
C 1.27 1.06 2.03

CC(=O)c1cccc(C#N)c1, C9H7NO

Vibrational wavenumbers, cm⁻¹: 48, 120, 126, 167, 177, 230, 362, 382, 420, 425, 477, 536, 557, 612, 635, 699, 703, 823, 872, 921, 961, 970, 1016, 1017, 1049, 1105, 1111, 1185, 1204, 1299, 1317, 1345, 1399, 1453, 1478, 1488, 1518, 1627, 1650, 1753, 2282, 3047, 3118, 3169, 3198, 3211, 3212, 3218
Zero-point energy: 3.701 eV
Entropy at 298.15 K (vibrations below 60 cm^-1 counted as 60): 405.4 J/(mol K)
Rotational constants (GHz): 2.112, 0.741, 0.550

18
CC(=O)c1cccc(C#N)c1 C9H7NO
C 0.01 1.32 -1.06
H 0.29 0.14 2.92
C 0.42 -1.42 -1.01
C 0.63 -2.84 -0.97
C 0.35 0.65 -2.23
N 0.80 -3.98 -0.94
H 0.81 -1.26 -3.11
C -0.49 1.40 1.37
C 0.55 -0.72 -2.21
O -0.67 2.60 1.31
H -0.15 2.39 -1.06
C -0.63 0.66 2.68
H 0.45 1.19 -3.16
H -0.02 -1.31 1.09
H -1.42 -0.09 2.60
C 0.08 -0.75 0.17
H -0.88 1.37 3.46
C -0.13 0.63 0.14

CC(C)c1cccc(C(C)C)c1, C12H18

Vibrational wavenumbers, cm⁻¹: 28, 44, 96, 127, 147, 233, 234, 241, 259, 282, 304, 306, 314, 342, 461, 470, 484, 560, 570, 646, 703, 722, 809, 842, 909, 913, 918, 932, 933, 942, 973, 974, 990, 1017, 1077, 1104, 1109, 1140, 1141, 1154, 1187, 1187, 1221, 1266, 1289, 1344, 1351, 1352, 1370, 1387, 1401, 1402, 1420, 1420, 1478, 1491, 1493, 1496, 1497, 1508, 1509, 1510, 1516, 1529, 1636, 1655, 3031, 3031, 3032, 3032, 3034, 3034, 3103, 3104, 3108, 3109, 3115, 3116, 3117, 3118, 3159, 3167, 3174, 3195
Zero-point energy: 7.324 eV
Entropy at 298.15 K (vibrations below 60 cm^-1 counted as 60): 458.3 J/(mol K)
Rotational constants (GHz): 1.286, 0.631, 0.516

30
CC(C)c1cccc(C(C)C)c1 C12H18
H -0.47 0.88 0.40
H 1.60 -1.21 2.74
H -1.04 2.58 -3.03
C 0.45 -1.46 -1.86
C -1.02 0.56 -2.24
H -2.89 -0.40 -1.71
H -0.23 -0.25 4.10
H 0.32 -1.71 -2.90
C -2.47 0.60 -1.77
H 2.61 0.92 1.95
H -1.05 0.30 2.64
C 1.39 -1.94 0.31
H -3.08 1.20 -2.45
H 1.04 1.71 2.04
C -0.38 -0.46 3.04
C 0.78 -0.80 0.84
C -0.45 1.98 -2.34
H 1.70 -3.15 -1.44
H -0.87 -1.42 2.94
C 0.96 -0.44 2.30
C -0.17 -0.31 -1.35
H 1.99 -2.57 0.95
C 1.65 0.91 2.46
H -1.00 0.12 -3.24
H -2.54 1.05 -0.78
H 0.58 1.96 -2.70
C 1.22 -2.26 -1.03
H -0.46 2.47 -1.37
H 1.82 1.13 3.51
C 0.01 -0.01 -0.00

CC(C)c1cccc(CO)c1, C10H14O

Vibrational wavenumbers, cm⁻¹: 27, 35, 119, 140, 191, 233, 250, 272, 302, 317, 325, 396, 461, 466, 549, 581, 646, 717, 731, 807, 866, 914, 924, 933, 951, 974, 994, 997, 1016, 1059, 1071, 1121, 1141, 1172, 1188, 1206, 1208, 1277, 1308, 1345, 1352, 1353, 1384, 1402, 1421, 1425, 1480, 1492, 1497, 1509, 1514, 1516, 1527, 1638, 1656, 3025, 3031, 3033, 3037, 3094, 3105, 3110, 3115, 3117, 3168, 3170, 3177, 3198, 3834
Zero-point energy: 5.927 eV
Entropy at 298.15 K (vibrations below 60 cm^-1 counted as 60): 435.6 J/(mol K)
Rotational constants (GHz): 1.866, 0.664, 0.558

25
CC(C)c1cccc(CO)c1 C10H14O
H 1.67 1.34 2.55
C 0.42 0.14 -0.89
C -1.75 -0.70 0.10
H -1.90 -0.92 -0.96
O 2.67 -0.30 -2.75
H 2.06 1.60 -2.71
H 3.00 -0.97 -2.15
H -2.85 1.18 -0.01
C -0.40 -0.04 0.23
C 1.32 1.01 1.58
H 3.10 1.63 0.54
C 2.52 0.90 -2.02
C 1.67 0.74 -0.79
H -3.85 -0.23 0.39
H -1.02 -2.70 0.53
H -1.66 -1.84 1.94
C -1.80 -2.01 0.87
C 0.07 0.41 1.47
H -0.54 0.28 2.35
H 0.07 -0.21 -1.86
C -2.87 0.24 0.54
C 2.12 1.17 0.45
H 3.50 1.32 -1.74
H -2.77 -2.50 0.73
H -2.79 0.47 1.61

CC(C)c1cccc([N+](=O)[O-])c1, C9H11NO2

Vibrational wavenumbers, cm⁻¹: 32, 45, 113, 141, 180, 236, 257, 280, 318, 323, 396, 434, 467, 514, 568, 577, 677, 704, 753, 790, 823, 886, 927, 934, 935, 950, 976, 1004, 1018, 1090, 1101, 1122, 1142, 1178, 1189, 1249, 1297, 1340, 1351, 1382, 1389, 1405, 1424, 1477, 1493, 1499, 1510, 1511, 1525, 1592, 1632, 1670, 3034, 3036, 3040, 3109, 3114, 3118, 3120, 3179, 3205, 3221, 3241
Zero-point energy: 5.098 eV
Entropy at 298.15 K (vibrations below 60 cm^-1 counted as 60): 435.2 J/(mol K)
Rotational constants (GHz): 1.581, 0.620, 0.492

23
CC(C)c1cccc([N+](=O)[O-])c1 C9H11NO2
C 2.43 -0.76 0.22
C -2.31 0.08 -1.41
C -2.18 -1.15 -0.78
O -0.51 3.13 -1.69
H -2.96 -1.90 -0.91
H 2.38 -1.45 -0.62
H 2.09 -0.11 2.87
H 0.33 0.12 2.84
C 1.24 0.15 2.24
H -0.99 -2.39 0.49
H 1.38 1.18 1.90
C -1.07 -1.43 0.01
C 1.15 -0.80 1.04
H 3.29 -1.04 0.84
C -0.18 0.75 -0.44
H 2.61 0.24 -0.17
H 1.02 -1.81 1.43
O -2.39 2.52 -2.57
C -1.29 1.01 -1.22
H -3.16 0.33 -2.03
N -1.41 2.32 -1.88
H 0.57 1.52 -0.34
C -0.06 -0.49 0.19

CCc1cccc(CC)c1, C10H14

Vibrational wavenumbers, cm⁻¹: 28, 30, 115, 149, 202, 230, 302, 303, 322, 407, 463, 510, 555, 638, 717, 728, 788, 793, 807, 883, 907, 918, 982, 991, 1006, 1018, 1060, 1086, 1092, 1094, 1126, 1181, 1192, 1268, 1272, 1284, 1341, 1345, 1357, 1366, 1411, 1412, 1479, 1494, 1496, 1503, 1503, 1513, 1515, 1527, 1637, 1656, 3036, 3036, 3041, 3042, 3082, 3082, 3116, 3117, 3117, 3118, 3147, 3167, 3172, 3196
Zero-point energy: 5.795 eV
Entropy at 298.15 K (vibrations below 60 cm^-1 counted as 60): 415.8 J/(mol K)
Rotational constants (GHz): 2.112, 0.873, 0.689

24
CCc1cccc(CC)c1 C10H14
H 2.03 -0.30 -3.74
C -0.71 -0.21 1.11
H 0.09 -1.43 -2.65
H 2.27 -0.38 -1.99
H -1.65 1.41 2.15
H 0.87 0.25 3.33
C -1.28 1.06 1.20
H 0.91 -1.42 3.92
H 1.76 1.13 -2.74
C 0.18 -0.35 -2.59
H -1.86 2.83 0.14
C -0.36 0.14 -1.28
H 1.63 -1.01 2.36
C 1.65 0.05 -2.78
C 0.80 -0.80 3.03
H -1.04 2.02 -2.05
C -0.94 1.40 -1.17
C -1.40 1.86 0.06
H -0.41 0.07 -3.41
H -0.60 -2.11 2.06
C -0.53 -1.06 2.34
H -1.35 -0.87 3.03
H 0.19 -1.64 -0.21
C -0.25 -0.65 -0.13